Vibrations, computed (isolated molecules, harmonic)

N[C@H]([C@H]1CCCCCCN1)S(N)(=O)=O, C8H19N3O2S

Vibrational wavenumbers, cm⁻¹: 56, 62, 100, 139, 159, 177, 231, 231, 255, 260, 276, 299, 312, 346, 360, 389, 431, 442, 485, 489, 505, 538, 562, 640, 711, 754, 761, 790, 823, 839, 845, 883, 895, 928, 960, 976, 997, 1008, 1031, 1064, 1107, 1122, 1138, 1154, 1159, 1164, 1180, 1187, 1214, 1245, 1268, 1276, 1301, 1321, 1335, 1352, 1365, 1373, 1386, 1394, 1399, 1405, 1407, 1414, 1420, 1481, 1487, 1491, 1494, 1503, 1506, 1518, 1617, 1651, 3003, 3021, 3022, 3024, 3027, 3035, 3039, 3054, 3060, 3065, 3074, 3076, 3082, 3091, 3403, 3496, 3528, 3583, 3583
Zero-point energy: 766.3 kJ/mol
Entropy at 298.15 K (vibrations below 60 cm^-1 counted as 60): 491.4 J/(mol K)
Rotational constants (GHz): 1.213, 0.378, 0.355

C#Cc1cnc(C(=O)Nc2noc3nncnc23)s1, C10H4N6O2S

Vibrational wavenumbers, cm⁻¹: 25, 34, 47, 74, 101, 116, 172, 179, 198, 223, 232, 260, 378, 405, 414, 422, 473, 519, 544, 564, 585, 597, 616, 632, 637, 638, 679, 683, 706, 752, 755, 773, 793, 827, 859, 886, 914, 953, 970, 1044, 1079, 1151, 1171, 1195, 1198, 1254, 1297, 1317, 1376, 1404, 1444, 1454, 1535, 1566, 1581, 1622, 1642, 1780, 2170, 3226, 3241, 3459, 3554
Zero-point energy: 367.2 kJ/mol
Entropy at 298.15 K (vibrations below 60 cm^-1 counted as 60): 523.4 J/(mol K)
Rotational constants (GHz): 1.221, 0.141, 0.126

CC(C)[C@]1([N+](=O)[O-])CC[C@@](CC(=O)c2ncncn2)(C(C)(C)C)C1, C17H26N4O3

Vibrational wavenumbers, cm⁻¹: 28, 40, 42, 48, 72, 79, 83, 96, 128, 145, 160, 187, 194, 207, 222, 235, 248, 254, 261, 287, 288, 303, 330, 344, 359, 373, 378, 388, 393, 409, 421, 431, 457, 467, 487, 500, 526, 537, 591, 611, 642, 694, 699, 745, 755, 788, 812, 823, 856, 868, 874, 898, 914, 930, 941, 948, 950, 961, 975, 978, 996, 1006, 1022, 1034, 1043, 1044, 1048, 1074, 1094, 1103, 1130, 1147, 1152, 1166, 1182, 1207, 1217, 1238, 1250, 1252, 1261, 1271, 1276, 1277, 1292, 1314, 1332, 1350, 1355, 1359, 1368, 1380, 1403, 1407, 1410, 1414, 1424, 1432, 1437, 1461, 1482, 1484, 1492, 1492, 1493, 1495, 1501, 1506, 1513, 1516, 1517, 1520, 1527, 1528, 1585, 1590, 1602, 1757, 3029, 3031, 3037, 3039, 3042, 3046, 3065, 3068, 3077, 3081, 3103, 3105, 3109, 3112, 3113, 3114, 3118, 3119, 3125, 3129, 3133, 3148, 3149, 3152, 3195, 3198
Zero-point energy: 1115.7 kJ/mol
Entropy at 298.15 K (vibrations below 60 cm^-1 counted as 60): 669.6 J/(mol K)
Rotational constants (GHz): 0.339, 0.196, 0.155

COC(=O)[C@]1(F)[C@H](S(C)(=O)=O)C1(Cl)Cl, C6H7Cl2FO4S

Vibrational wavenumbers, cm⁻¹: 49, 66, 76, 107, 116, 128, 153, 180, 199, 208, 219, 225, 242, 260, 315, 326, 341, 363, 388, 487, 535, 568, 579, 708, 753, 791, 798, 831, 920, 959, 981, 985, 1021, 1039, 1060, 1178, 1185, 1191, 1220, 1236, 1340, 1354, 1391, 1404, 1458, 1464, 1480, 1498, 1504, 1820, 3060, 3071, 3158, 3166, 3178, 3182, 3194
Zero-point energy: 357.1 kJ/mol
Entropy at 298.15 K (vibrations below 60 cm^-1 counted as 60): 519.1 J/(mol K)
Rotational constants (GHz): 0.585, 0.495, 0.376

COC(=O)[C@]1(F)[C@@H](S(C)(=O)=O)C1(Cl)Cl, C6H7Cl2FO4S

Vibrational wavenumbers, cm⁻¹: 36, 45, 85, 105, 109, 126, 150, 180, 194, 216, 232, 243, 250, 262, 305, 337, 346, 372, 465, 498, 510, 583, 597, 651, 707, 793, 825, 834, 918, 955, 975, 984, 993, 1056, 1087, 1170, 1186, 1198, 1230, 1266, 1347, 1359, 1392, 1406, 1457, 1464, 1483, 1498, 1506, 1805, 3070, 3074, 3154, 3161, 3174, 3195, 3203
Zero-point energy: 357.8 kJ/mol
Entropy at 298.15 K (vibrations below 60 cm^-1 counted as 60): 518.3 J/(mol K)
Rotational constants (GHz): 0.683, 0.386, 0.330

N#C/C=C\C(=O)Cc1ccc(C#N)cc1, C12H8N2O

Vibrational wavenumbers, cm⁻¹: 25, 34, 58, 82, 112, 137, 161, 219, 252, 294, 324, 393, 410, 421, 438, 479, 505, 548, 559, 647, 657, 706, 716, 752, 788, 822, 841, 862, 881, 935, 974, 990, 998, 1007, 1042, 1129, 1151, 1202, 1215, 1225, 1229, 1294, 1299, 1328, 1357, 1414, 1448, 1486, 1548, 1612, 1653, 1659, 1728, 2274, 2282, 3075, 3135, 3184, 3186, 3198, 3201, 3211, 3213
Zero-point energy: 442.6 kJ/mol
Entropy at 298.15 K (vibrations below 60 cm^-1 counted as 60): 484.7 J/(mol K)
Rotational constants (GHz): 1.072, 0.365, 0.308